**Computed geometry (gas phase, Å, at the energy minimum)**

CP(C)[C@H]1CCC[C@H]2SCC[C@@H](C(C)(C)S(C)(=O)=O)C[C@H]2C1, C17H33O2PS2

55
CP(C)[C@H]1CCC[C@H]2SCC[C@@H](C(C)(C)S(C)(=O)=O)C[C@H]2C1
C -3.399 0.097 -2.656
P -4.057 0.935 -1.157
C -4.692 2.452 -1.981
C -2.462 1.578 -0.460
C -2.741 2.618 0.631
C -1.525 3.400 1.126
C -0.306 2.570 1.534
C 0.372 1.917 0.319
S 2.187 2.084 0.354
C 2.599 1.123 1.830
C 2.887 -0.355 1.568
C 1.903 -0.995 0.583
C 2.140 -2.523 0.467
C 1.504 -3.324 1.606
C 3.628 -2.872 0.382
S 1.368 -3.156 -1.056
C 2.301 -2.467 -2.396
O 0.030 -2.640 -1.173
O 1.571 -4.578 -1.085
C 0.449 -0.610 0.910
C -0.127 0.497 0.018
C -1.657 0.396 0.099
H -4.236 -0.215 -3.281
H -2.838 -0.796 -2.385
H -2.755 0.761 -3.236
H -3.907 2.969 -2.537
H -5.127 3.135 -1.255
H -5.481 2.164 -2.676
H -1.920 2.047 -1.293
H -3.203 2.095 1.473
H -3.477 3.344 0.279
H -1.206 4.101 0.349
H -1.838 4.010 1.977
H 0.408 3.230 2.026
H -0.595 1.811 2.267
H 0.137 2.535 -0.552
H 1.786 1.255 2.543
H 3.477 1.598 2.265
H 3.901 -0.443 1.180
H 2.863 -0.881 2.528
H 2.143 -0.559 -0.391
H 1.800 -4.368 1.541
H 0.418 -3.275 1.592
H 1.855 -2.919 2.555
H 3.754 -3.909 0.076
H 4.081 -2.753 1.364
H 4.162 -2.225 -0.314
H 3.318 -2.843 -2.373
H 2.271 -1.382 -2.362
H 1.788 -2.826 -3.286
H 0.359 -0.325 1.963
H -0.200 -1.469 0.774
H 0.166 0.264 -1.010
H -1.924 -0.535 -0.406
H -1.952 0.255 1.144

Rotational constants (GHz): 0.308, 0.149, 0.112

CP(C)[C@H]1CCC[C@H]2SCC[C@@H](C(C)(C)S(C)(=O)=O)C[C@@H]2C1, C17H33O2PS2

55
CP(C)[C@H]1CCC[C@H]2SCC[C@@H](C(C)(C)S(C)(=O)=O)C[C@@H]2C1
C -0.159 -0.361 3.378
P -1.948 0.010 3.166
C -2.615 -1.536 3.906
C -2.163 -0.397 1.367
C -3.657 -0.597 1.076
C -4.050 -0.441 -0.388
C -3.228 -1.259 -1.381
C -1.715 -0.964 -1.407
S -1.132 -1.444 -3.056
C 0.592 -1.836 -2.679
C 1.537 -0.668 -2.443
C 1.176 0.214 -1.236
C 2.358 1.129 -0.788
C 2.011 1.885 0.495
C 2.801 2.091 -1.885
S 3.763 0.037 -0.368
C 4.854 1.000 0.647
O 3.253 -1.032 0.448
O 4.511 -0.271 -1.557
C -0.088 1.043 -1.557
C -1.412 0.487 -1.017
C -1.489 0.693 0.524
H 0.127 -1.302 2.903
H 0.059 -0.426 4.444
H 0.450 0.442 2.969
H -3.700 -1.559 3.827
H -2.357 -1.557 4.965
H -2.202 -2.426 3.426
H -1.640 -1.345 1.205
H -4.239 0.122 1.663
H -3.950 -1.590 1.426
H -5.098 -0.726 -0.500
H -4.002 0.615 -0.660
H -3.626 -1.058 -2.381
H -3.373 -2.327 -1.205
H -1.196 -1.639 -0.726
H 0.599 -2.510 -1.820
H 0.940 -2.407 -3.540
H 1.567 -0.047 -3.341
H 2.531 -1.096 -2.324
H 0.974 -0.443 -0.383
H 1.101 2.464 0.358
H 2.798 2.588 0.763
H 1.855 1.196 1.325
H 1.969 2.744 -2.146
H 3.127 1.559 -2.774
H 3.623 2.722 -1.547
H 4.409 1.189 1.617
H 5.120 1.920 0.135
H 5.733 0.367 0.747
H -0.171 1.140 -2.640
H -0.001 2.060 -1.171
H -2.186 1.100 -1.486
H -1.975 1.652 0.729
H -0.467 0.793 0.894

Rotational constants (GHz): 0.298, 0.160, 0.121